# Conformers of CS(=O)(=O)[C@@H]1N[C@@H](O)C[C@@H]2COCN[C@@H]2[C@H]1C=O, computed (isolated molecules, atoms numbered as in the SMILES, hydrogens last, ±0.4 kJ/mol)

conformer	shape	ΔE (kJ/mol)
1	C1-S2-C5-N6 -59°; N6-C7-O8-H25 176°; C15-C16-C17-O18 78°; C9 on C10 equatorial; C16 on C15 axial	0.0
2	C1-S2-C5-N6 -61°; N6-C7-O8-H25 79°; C15-C16-C17-O18 83°; C9 on C10 equatorial; C16 on C15 axial	2.8
3	C1-S2-C5-N6 -131°; N6-C7-O8-H25 -68°; C15-C16-C17-O18 98°; C9 on C10 axial; C16 on C15 equatorial; hydrogen bond N6-H···O3 2.02 Å	7.4
4	C1-S2-C5-N6 -65°; N6-C7-O8-H25 -66°; C15-C16-C17-O18 82°	9.7
5	C1-S2-C5-N6 -62°; N6-C7-O8-H25 -54°; C15-C16-C17-O18 -127°	13.0